Computed conformers of N#CC[C@@H](C[C@H]1CO1)N=O (gas phase, atoms numbered as in the SMILES, hydrogens last, ±0.1 kcal/mol):

conformer	shape	energy above the lowest (kcal/mol)
1	C2-C3-C4-C5 63°; C3-C4-C5-C6 62°; C4-C5-C6-C7 -143°; C3-C4-N9-O10 -1°	0.00
2	C2-C3-C4-C5 62°; C3-C4-C5-C6 59°; C4-C5-C6-C7 -142°; C3-C4-N9-O10 124°	1.20
3	C2-C3-C4-C5 57°; C3-C4-C5-C6 54°; C4-C5-C6-C7 87°; C3-C4-N9-O10 -1°	1.46
4	C2-C3-C4-C5 173°; C3-C4-C5-C6 52°; C4-C5-C6-C7 -147°; C3-C4-N9-O10 128°	1.65
5	C2-C3-C4-C5 -53°; C3-C4-C5-C6 -155°; C4-C5-C6-C7 -21°; C3-C4-N9-O10 -125°	1.83